Enthalpies of isomers, computed (gas phase, 298.15 K)

C10H18OSi (±0.9 kJ/mol)

isomer: relative enthalpy (kJ/mol)
- C=C(C)/C=C\C(=O)C[Si](C)(C)C: 25.7
- C=C(C)/C=C/C(=O)C[Si](C)(C)C: 0.0

C14H26BrN3S (±1.2 kJ/mol)

- Br[C@@H]1CN(CCCNC2CCCC2)[C@H]2NCSC[C@H]12: 6.0
- Br[C@@H]1CN(CCCNC2CCCC2)[C@@H]2NCSC[C@@H]12: 6.2
- Br[C@@H]1CN(CCCNC2CCCC2)[C@H]2NCSC[C@@H]12: 0.0
- Br[C@@H]1CN(CCCNC2CCCC2)[C@@H]2NCSC[C@H]12: 16.6

C15H20N2O (±3 kJ/mol)

- O=C(Nc1cccnc1)[C@@]12CCCC[C@@H]1CCC2: 28.7
- O=C(Nc1ccccn1)[C@@H]1CC[C@H]2CCC[C@@H]2C1: 0.0
- c1c[nH]c(CN[C@@H]2CCCCc3occc3C2)c1: 178.5

C15H24N4O2SSi (±1.4 kJ/mol)

- C[Si](C)(C)n1cnc2c1C[C@@H]2OC(=O)[C@H]1SCN[C@@H]2NCC[C@@H]21: 0.0
- C[Si](C)(C)n1cnc2c1C[C@@H]2OC(=O)[C@@H]1SCN[C@H]2NCC[C@@H]21: 6.6
- C[Si](C)(C)n1cnc2c1C[C@@H]2OC(=O)[C@@H]1SCN[C@@H]2NCC[C@@H]21: 10.9
- C[Si](C)(C)n1cnc2c1C[C@@H]2OC(=O)[C@@H]1SCN[C@H]2NCC[C@H]21: 2.1

C10H19PS (±0.9 kJ/mol)

- CP(C)[C@@H]1CC[C@H]2CSC[C@H]2C1: 4.2
- CP(C)[C@@H]1CC[C@@H]2CSC[C@@H]2C1: 4.8
- CP(C)[C@@H]1CC[C@H]2CSC[C@@H]2C1: 0.0
- CP(C)[C@@H]1CC[C@@H]2CSC[C@H]2C1: 25.4

C13H21N3O (±1.1 kJ/mol)

- CC(=O)N[C@@H]1[C@@H]2CCC[C@H]2C[C@H]1/N=N/C1CC1: 7.0
- CC(=O)N[C@@H]1[C@@H]2CCC[C@@H]2C[C@@H]1/N=N\C1CC1: 0.0

C12H21F2NO2S (±1.2 kJ/mol)

- CCOC(F)(F)[C@@]1(/C=N\O)CCCCC[C@H]1SC: 13.3
- CCOC(F)(F)[C@@]1(/C=N/O)CCCCC[C@@H]1SC: 0.0
- CCOC(F)(F)[C@@]1(/C=N/O)CCCCC[C@H]1SC: 0.7
- CCOC(F)(F)[C@@]1(/C=N\O)CCCCC[C@@H]1SC: 11.0

C13H20BrFN4O (±1.3 kJ/mol)

- Cc1nc(F)cc([C@@H](N)[C@@H]2[C@H](Br)CCCC[C@@H]2NO)n1: 12.4
- Cc1nc(F)cc([C@@H](N)[C@H]2[C@@H](Br)CCCC[C@H]2NO)n1: 10.8
- Cc1nc(F)cc([C@@H](N)[C@@H]2[C@H](Br)CCCC[C@H]2NO)n1: 6.3
- Cc1nc(F)cc([C@@H](N)[C@@H]2[C@@H](Br)CCCC[C@H]2NO)n1: 0.0